Enthalpies of homolysis of CCCNS(=O)(=O)CS(C)(=O)=O, computed (isolated molecules, 298.15 K, ±0.5 kcal/mol):

| bond | radicals formed | enthalpy of homolysis (kcal/mol) |
| --- | --- | --- |
| C-C | [CH3] + [CH2]CNS(=O)(=O)CS(C)(=O)=O | 90.7 |
| C-C | [CH2]C + [CH2]NS(=O)(=O)CS(C)(=O)=O | 85.4 |
| C-N | [CH2]CC + CS(=O)(=O)CS([NH])(=O)=O | 93.7 |
| N-S | CCC[NH] + CS(=O)(=O)C[S](=O)=O | 80.2 |
| C-S | CCCN[S](=O)=O + [CH2]S(C)(=O)=O | 75.8 |
| C-S | [CH2]S(=O)(=O)NCCC + C[S](=O)=O | 73.0 |
| C-S | CCCNS(=O)(=O)C[S](=O)=O + [CH3] | 75.7 |
| C-H | [CH2]CCNS(=O)(=O)CS(C)(=O)=O + [H] | 101.0 |
| C-H | C[CH]CNS(=O)(=O)CS(C)(=O)=O + [H] | 99.0 |
| C-H | CC[CH]NS(=O)(=O)CS(C)(=O)=O + [H] | 95.0 |
| N-H | CCC[N]S(=O)(=O)CS(C)(=O)=O + [H] | 104.7 |
| C-H | CCCNS(=O)(=O)[CH]S(C)(=O)=O + [H] | 102.8 |
| C-H | [CH2]S(=O)(=O)CS(=O)(=O)NCCC + [H] | 104.8 |